# Bond dissociation enthalpies (calculated, isolated molecules, 298.15 K, some bonds left out, ±0.02 eV)

## COc1cccc(NC(=O)CC#N)c1

bond	radicals formed	bond dissociation enthalpy (eV)
C-O	methyl radical, [CH3] + N#CCC(=O)Nc1cccc([O])c1	2.894
C-O	methoxy radical, C[O] + N#CCC(=O)Nc1c[c]ccc1	4.453
C-N	COc1c[c]ccc1 + N#CCC([NH])=O	4.936
C-N	COc1cccc([NH])c1 + N#CC[C]=O	3.789
C-C	COc1cccc(N[C]=O)c1 + [CH2]C#N	3.455
C-C	[CH2]C(=O)Nc1cccc(OC)c1 + [C]#N	5.013
C-H	[CH2]Oc1cccc(NC(=O)CC#N)c1 + hydrogen atom, [H]	4.270
C-H	COc1[c]ccc(NC(=O)CC#N)c1 + hydrogen atom, [H]	4.946
C-H	COc1c[c]cc(NC(=O)CC#N)c1 + hydrogen atom, [H]	4.903
C-H	COc1cc[c]c(NC(=O)CC#N)c1 + hydrogen atom, [H]	4.969
N-H	COc1cccc([N]C(=O)CC#N)c1 + hydrogen atom, [H]	4.215
C-H	COc1cccc(NC(=O)[CH]C#N)c1 + hydrogen atom, [H]	3.948
C-H	COc1[c]c(NC(=O)CC#N)ccc1 + hydrogen atom, [H]	4.895

## N#CCOC(=O)c1cccc(C#N)c1

bond	radicals formed	bond dissociation enthalpy (eV)
C-C	[C]#N + [CH2]OC(=O)c1cccc(C#N)c1	4.920
C-O	[CH2]C#N + N#Cc1cccc(C([O])=O)c1	3.342
C-O	N#CC[O] + N#Cc1cccc([C]=O)c1	4.368
C-C	N#CCO[C]=O + N#Cc1c[c]ccc1	4.715
C-C	N#CCOC(=O)c1c[c]ccc1 + [C]#N	5.738
C-H	N#C[CH]OC(=O)c1cccc(C#N)c1 + hydrogen atom, [H]	3.930
C-H	N#CCOC(=O)c1[c]ccc(C#N)c1 + hydrogen atom, [H]	4.965
C-H	N#CCOC(=O)c1c[c]cc(C#N)c1 + hydrogen atom, [H]	4.939
C-H	N#CCOC(=O)c1cc[c]c(C#N)c1 + hydrogen atom, [H]	4.980
C-H	N#CCOC(=O)c1[c]c(C#N)ccc1 + hydrogen atom, [H]	5.013

## NCc1ccc(S)[nH]1

bond	radicals formed	bond dissociation enthalpy (eV)
C-N	amino radical, [NH2] + [CH2]c1ccc(S)[nH]1	3.129
C-C	[CH2]N + Sc1cc[c][nH]1	4.526
C-S	NCc1cc[c][nH]1 + sulfanyl radical, [SH]	4.144
N-H	[NH]Cc1ccc(S)[nH]1 + hydrogen atom, [H]	4.355
C-H	N[CH]c1ccc(S)[nH]1 + hydrogen atom, [H]	3.582
C-H	NCc1[c]cc(S)[nH]1 + hydrogen atom, [H]	5.165
C-H	NCc1c[c]c(S)[nH]1 + hydrogen atom, [H]	5.191
S-H	NCc1ccc([S])[nH]1 + hydrogen atom, [H]	3.049
N-H	NCC1=CC=C(S)[N]1 + hydrogen atom, [H]	3.757

## NC(=O)CCc1cccc(Br)c1

bond	radicals formed	bond dissociation enthalpy (eV)
C-N	amino radical, [NH2] + O=[C]CCc1cccc(Br)c1	4.311
C-C	N[C]=O + [CH2]Cc1cccc(Br)c1	3.846
C-C	[CH2]C(N)=O + [CH2]c1cccc(Br)c1	3.272
C-C	[CH2]CC(N)=O + Brc1c[c]ccc1	4.516
C-Br	NC(=O)CCc1c[c]ccc1 + bromine atom, [Br]	3.571
N-H	[NH]C(=O)CCc1cccc(Br)c1 + hydrogen atom, [H]	4.881
C-H	NC(=O)[CH]Cc1cccc(Br)c1 + hydrogen atom, [H]	4.110
C-H	NC(=O)C[CH]c1cccc(Br)c1 + hydrogen atom, [H]	3.846
C-H	NC(=O)CCc1[c]ccc(Br)c1 + hydrogen atom, [H]	4.907
C-H	NC(=O)CCc1c[c]cc(Br)c1 + hydrogen atom, [H]	4.884
C-H	NC(=O)CCc1cc[c]c(Br)c1 + hydrogen atom, [H]	4.952
C-H	NC(=O)CCc1[c]c(Br)ccc1 + hydrogen atom, [H]	4.925

## COC(=O)C(=N)C[Si](C)(C)C

bond	radicals formed	bond dissociation enthalpy (eV)
C-O	methoxy radical, C[O] + C[Si](C)(C)CC(=N)[C]=O	4.366
C-C	CO[C]=O + C[Si](C)(C)C[C]=N	3.875
C-C	COC(=O)[C]=N + [CH2][Si](C)(C)C	3.995
C-Si	[CH2]C(=N)C(=O)OC + C[Si](C)C	3.603
C-Si	COC(=O)C(=N)C[Si](C)C + methyl radical, [CH3]	4.023
C-H	[CH2]OC(=O)C(=N)C[Si](C)(C)C + hydrogen atom, [H]	4.319
N-H	COC(=O)C(=[N])C[Si](C)(C)C + hydrogen atom, [H]	4.024
C-H	COC(=O)C(=N)[CH][Si](C)(C)C + hydrogen atom, [H]	3.905
C-H	[CH2][Si](C)(C)CC(=N)C(=O)OC + hydrogen atom, [H]	4.397

## C#CC(=CCl)C1CC1

bond	radicals formed	bond dissociation enthalpy (eV)
C-C	[C]#C + ClC=[C]C1CC1	5.852
C-Cl	[CH]=C(C#C)C1CC1 + chlorine atom, [Cl]	4.207
C-C	C#C[C]=CCl + [CH]1CC1	4.494
C-H	[C]#CC(=CCl)C1CC1 + hydrogen atom, [H]	5.559
C-H	C#CC(=[C]Cl)C1CC1 + hydrogen atom, [H]	4.804
C-H	C#CC(=CCl)[C]1CC1 + hydrogen atom, [H]	4.243
C-H	C#CC(=CCl)C1[CH]C1 + hydrogen atom, [H]	4.772